## Computed heats of reaction (isolated molecules, 298.15 K, machine-learned potential, ±2 kJ/mol)

reaction	ΔH (kJ/mol)	Gibbs energy of reaction (kJ/mol)	log10 K
ON1CCC(Cl)C1 ⇌ ON1C=CCC1 + Cl	53	9	-1.6